**Geometry (calculated, isolated molecules, Å, at the energy minimum)**

CS[C@H]1[C@H](Cl)[C@@H]([N+](=O)[O-])N[C@H]1/N=C/C1CCCC1, C11H18ClN3O2S:

Rotational constants (GHz): 0.513, 0.252, 0.212

36
CS[C@H]1[C@H](Cl)[C@@H]([N+](=O)[O-])N[C@H]1/N=C/C1CCCC1
H 2.0002 -1.1351 1.7357
H -1.5101 3.9644 -1.1028
H 3.6236 -1.4455 1.1384
C -0.2705 -1.0392 -1.2324
C 1.0158 -1.7601 -0.9868
C 0.8021 -2.9089 0.0314
Cl -2.7438 3.6256 1.3065
H -1.0753 -1.6365 -1.6807
H -3.4761 1.3732 -0.0455
C -1.7018 2.4445 0.4847
S -2.5108 -0.0926 1.4837
H -0.0958 0.0274 1.5445
N 0.3238 3.0144 -0.9207
H 2.8645 -3.5395 0.0766
N -0.4679 0.1740 -0.9177
O 0.8391 2.8542 -2.0126
C -1.7918 0.7110 -1.1555
H -1.2063 2.0007 -2.6904
H 0.4676 -3.8305 -0.4423
C -1.2253 2.9376 -0.8847
C 2.1533 -3.0285 0.7299
O 0.9113 3.3032 0.1060
H 3.0076 -0.9151 -1.1097
H -0.8156 -0.8164 2.9311
H 0.0409 -2.6144 0.7592
H 1.8663 0.1340 -0.2901
C -2.4347 1.1379 0.1729
H -0.8436 2.2992 1.1288
C -0.8973 0.0500 2.2779
H 1.3167 -2.2044 -1.9391
H -2.4310 0.0201 -1.7127
H 2.0991 -3.5833 1.6654
H -0.8355 0.9507 2.8845
N -1.7338 2.0009 -1.8273
C 2.5668 -1.5697 0.9095
C 2.1682 -0.9033 -0.4156

CS[C@H]1[C@H](Cl)[C@@H]([N+](=O)[O-])N[C@@H]1/N=C\C1CCCC1, C11H18ClN3O2S:

Rotational constants (GHz): 0.539, 0.198, 0.162

36
CS[C@H]1[C@H](Cl)[C@@H]([N+](=O)[O-])N[C@@H]1/N=C\C1CCCC1
H -1.9969 3.0761 -2.3028
C 0.0969 0.0179 -1.9559
H -2.6067 0.2524 2.4855
H 1.1819 -0.3801 -0.1182
Cl 1.0160 0.5081 -4.5268
H 0.4599 0.8375 4.7048
H -1.0775 0.0567 5.0075
H -0.6643 -1.5581 3.4169
C 1.3279 0.0099 -2.8526
C 0.5468 -0.9202 -0.8256
N 1.3552 -1.9413 -1.5032
H 1.5400 -2.0425 -3.6160
C -1.7289 0.8459 2.2121
C 1.8213 -1.4371 -2.7598
H 0.2086 0.5058 1.3762
N -0.5776 -1.5817 -0.2147
H -2.0076 1.5142 1.3996
C -1.0263 -1.1904 0.9113
C -1.1731 1.5604 3.4407
H -1.8796 -1.7575 1.2884
H -2.3973 1.3917 -2.6788
H 0.9438 -0.9088 3.1640
H -0.4671 2.3272 3.1179
H -0.7469 -0.4551 -2.4642
C -1.5902 2.1180 -2.6173
O 3.9244 -0.7483 -1.9754
H 2.0811 0.6855 -2.4553
H 0.8040 -2.7812 -1.6074
C -0.4383 0.4575 4.2223
H -1.1067 2.2295 -3.5825
S -0.4067 1.6328 -1.3448
O 3.8763 -2.1846 -3.6044
H -1.9443 2.0522 4.0308
N 3.3463 -1.4537 -2.7840
C -0.1120 -0.6450 3.1866
C -0.5822 -0.0937 1.8254

CS[C@H]1[C@H](NN)[C@H](O)C[C@H]1/N=C\O/N=C/c1csnn1, C10H16N6O2S2:

Rotational constants (GHz): 0.852, 0.093, 0.090

36
CS[C@H]1[C@H](NN)[C@H](O)C[C@H]1/N=C\O/N=C/c1csnn1
O -3.4958 1.5042 -2.0067
S 7.2810 -2.0380 1.3280
S -1.1843 -1.1997 0.9380
H 5.5570 -0.4850 2.1332
H -5.8279 0.7648 0.9537
N 3.1820 -0.2244 0.5810
C -0.5171 1.0546 -0.7024
N 5.7188 -2.4977 -0.5150
H -2.4183 1.4595 1.1510
N 0.1905 1.5389 0.4757
N -3.9949 0.2823 0.3568
H -1.2661 2.2201 -2.4024
C -0.4234 -2.4138 -0.1548
N -4.8851 1.0583 1.1659
H -1.1239 -2.7298 -0.9249
C 3.7732 -1.1091 -0.1246
N 6.8807 -2.8461 -0.0943
H -1.9767 -0.4547 -1.1693
O 1.9326 0.0732 0.0276
H 0.4754 -2.0032 -0.6091
H -4.1798 0.9424 -1.6167
C 5.8322 -1.1926 1.3707
C -2.7820 2.0318 -0.9012
H -0.1542 -3.2718 0.4565
H -0.9121 3.1645 -0.9507
C -1.6170 0.0590 -0.2746
H -3.8161 -0.6258 0.7732
H 0.1604 0.5972 -1.4238
C 1.3056 1.0476 0.7731
H 3.3302 -1.5310 -1.0205
H -3.2496 2.9557 -0.5592
H 1.8766 1.3542 1.6398
H -4.7184 0.8813 2.1512
C -2.7297 0.9806 0.2155
C 5.0944 -1.5714 0.2748
C -1.3184 2.2241 -1.3156